Proton affinities of C=Cn1ccnc1 (calculated, gas phase, 298.15 K, from a machine-learned potential, ±0.4 kcal/mol)

ion formed      atom  proton affinity (kcal/mol)
C=Cn1cc[nH+]c1  N     227.2